Bond strengths (calculated, gas phase, 298.15 K, ±0.6 kcal/mol):

C=CCNc1cccc(N)c1

| bond | radicals formed | bond dissociation enthalpy (kcal/mol) |
| --- | --- | --- |
| C-C | [CH]=C + [CH2]Nc1cccc(N)c1 | 91.4 |
| C-N | [CH2]C=C + [NH]c1cccc(N)c1 | 58.3 |
| C-N | C=CC[NH] + Nc1c[c]ccc1 | 100.9 |
| C-N | C=CCNc1c[c]ccc1 + [NH2] | 104.0 |
| C-H | [CH]=CCNc1cccc(N)c1 + [H] | 111.7 |
| C-H | C=[C]CNc1cccc(N)c1 + [H] | 108.1 |
| C-H | C=C[CH]Nc1cccc(N)c1 + [H] | 76.9 |
| N-H | C=CC[N]c1cccc(N)c1 + [H] | 88.9 |
| C-H | C=CCNc1[c]ccc(N)c1 + [H] | 113.8 |
| C-H | C=CCNc1c[c]cc(N)c1 + [H] | 112.3 |
| C-H | C=CCNc1cc[c]c(N)c1 + [H] | 114.3 |
| N-H | C=CCNc1cccc([NH])c1 + [H] | 90.6 |
| C-H | C=CCNc1[c]c(N)ccc1 + [H] | 113.4 |

C=CCNc1cccc(OC(C)=O)c1

| bond | radicals formed | bond dissociation enthalpy (kcal/mol) |
| --- | --- | --- |
| C-C | [CH]=C + [CH2]Nc1cccc(OC(C)=O)c1 | 91.7 |
| C-N | [CH2]C=C + CC(=O)Oc1cccc([NH])c1 | 58.9 |
| C-N | C=CC[NH] + CC(=O)Oc1c[c]ccc1 | 101.4 |
| C-O | C=CCNc1c[c]ccc1 + CC([O])=O | 99.9 |
| C-O | C=CCNc1cccc([O])c1 + C[C]=O | 74.8 |
| C-C | C=CCNc1cccc(O[C]=O)c1 + [CH3] | 92.2 |
| C-H | [CH]=CCNc1cccc(OC(C)=O)c1 + [H] | 111.5 |
| C-H | C=[C]CNc1cccc(OC(C)=O)c1 + [H] | 108.1 |
| C-H | C=C[CH]Nc1cccc(OC(C)=O)c1 + [H] | 77.4 |
| N-H | C=CC[N]c1cccc(OC(C)=O)c1 + [H] | 89.6 |
| C-H | C=CCNc1[c]ccc(OC(C)=O)c1 + [H] | 113.1 |
| C-H | C=CCNc1c[c]cc(OC(C)=O)c1 + [H] | 112.7 |
| C-H | C=CCNc1cc[c]c(OC(C)=O)c1 + [H] | 115.6 |
| C-H | [CH2]C(=O)Oc1cccc(NCC=C)c1 + [H] | 98.5 |
| C-H | C=CCNc1[c]c(OC(C)=O)ccc1 + [H] | 112.8 |

C=CCNc1cccc(S(C)(=O)=O)c1

| bond | radicals formed | bond dissociation enthalpy (kcal/mol) |
| --- | --- | --- |
| C-C | [CH]=C + [CH2]Nc1cccc(S(C)(=O)=O)c1 | 92.1 |
| C-N | [CH2]C=C + CS(=O)(=O)c1cccc([NH])c1 | 60.8 |
| C-N | C=CC[NH] + CS(=O)(=O)c1c[c]ccc1 | 102.7 |
| C-S | C=CCNc1c[c]ccc1 + C[S](=O)=O | 84.0 |
| C-S | C=CCNc1cccc([S](=O)=O)c1 + [CH3] | 71.7 |
| C-H | [CH]=CCNc1cccc(S(C)(=O)=O)c1 + [H] | 112.0 |
| C-H | C=[C]CNc1cccc(S(C)(=O)=O)c1 + [H] | 108.5 |
| C-H | C=C[CH]Nc1cccc(S(C)(=O)=O)c1 + [H] | 78.2 |
| N-H | C=CC[N]c1cccc(S(C)(=O)=O)c1 + [H] | 90.8 |
| C-H | C=CCNc1[c]ccc(S(C)(=O)=O)c1 + [H] | 113.3 |
| C-H | C=CCNc1c[c]cc(S(C)(=O)=O)c1 + [H] | 112.8 |
| C-H | C=CCNc1cc[c]c(S(C)(=O)=O)c1 + [H] | 115.7 |
| C-H | [CH2]S(=O)(=O)c1cccc(NCC=C)c1 + [H] | 104.3 |
| C-H | C=CCNc1[c]c(S(C)(=O)=O)ccc1 + [H] | 114.5 |

C=CCNc1cccc(SC)c1

| bond | radicals formed | bond dissociation enthalpy (kcal/mol) |
| --- | --- | --- |
| C-C | [CH]=C + [CH2]Nc1cccc(SC)c1 | 90.7 |
| C-N | [CH2]C=C + CSc1cccc([NH])c1 | 57.4 |
| C-N | C=CC[NH] + CSc1c[c]ccc1 | 100.2 |
| C-S | C=CCNc1c[c]ccc1 + C[S] | 85.5 |
| C-S | C=CCNc1cccc([S])c1 + [CH3] | 66.1 |
| C-H | [CH]=CCNc1cccc(SC)c1 + [H] | 110.8 |
| C-H | C=[C]CNc1cccc(SC)c1 + [H] | 108.0 |
| C-H | C=C[CH]Nc1cccc(SC)c1 + [H] | 76.4 |
| N-H | C=CC[N]c1cccc(SC)c1 + [H] | 89.4 |
| C-H | C=CCNc1[c]ccc(SC)c1 + [H] | 112.7 |
| C-H | C=CCNc1c[c]cc(SC)c1 + [H] | 112.1 |
| C-H | C=CCNc1cc[c]c(SC)c1 + [H] | 112.7 |
| C-H | [CH2]Sc1cccc(NCC=C)c1 + [H] | 93.0 |
| C-H | C=CCNc1[c]c(SC)ccc1 + [H] | 111.1 |